Bonds broken and formed, calculated (isolated molecules, 298.15 K, bond dissociation enthalpies in kJ/mol, ±1.9 kJ/mol)

CC=NC(C)=O + O (water) -> CC=NO + CC=O (acetaldehyde)
Broken: N-C in CC=NC(C)=O 319.2, O-H in O (water) 496.4
Formed: N-O in CC=NO 258.1, C-H in CC=O (acetaldehyde) 372.9
ΔH = 815.6 - 631.0 = 184.6 kJ/mol

CCC(=O)N=CN + CCl (chloromethane) -> CN=CN + CCC(=O)Cl
Broken: N-C in CCC(=O)N=CN 367.0, C-Cl in CCl (chloromethane) 349.7
Formed: N-C in CN=CN 331.7, C-Cl in CCC(=O)Cl 354.6
ΔH = 716.7 - 686.3 = 30.4 kJ/mol